## Vibrations, computed (isolated molecules, harmonic)

### OC(O)(F)CC1CC1, C5H9FO2

Vibrational wavenumbers, cm⁻¹: 77, 118, 160, 271, 314, 324, 363, 393, 429, 551, 563, 636, 787, 817, 828, 846, 903, 955, 977, 1044, 1059, 1085, 1125, 1151, 1163, 1201, 1210, 1229, 1282, 1317, 1383, 1430, 1474, 1479, 1498, 1521, 3065, 3118, 3140, 3150, 3179, 3229, 3244, 3813, 3817
Zero-point energy: 88.2 kcal/mol
Entropy at 298.15 K (vibrations below 60 cm^-1 counted as 60): 370.9 J/(mol K)
Rotational constants (GHz): 4.136, 1.260, 1.222

### CC(C)(C)C[C@H](O)[C@H](O)[C@@H]1CO1, C9H18O3

Vibrational wavenumbers, cm⁻¹: 8, 57, 107, 112, 164, 204, 232, 254, 268, 277, 294, 301, 316, 351, 387, 403, 422, 426, 471, 542, 592, 607, 753, 760, 791, 854, 871, 923, 942, 952, 955, 963, 974, 1008, 1042, 1051, 1096, 1110, 1133, 1141, 1162, 1186, 1194, 1235, 1259, 1284, 1289, 1306, 1310, 1358, 1385, 1402, 1406, 1407, 1430, 1433, 1444, 1452, 1476, 1486, 1490, 1493, 1512, 1516, 1524, 1525, 2998, 3021, 3025, 3030, 3046, 3050, 3083, 3095, 3096, 3099, 3104, 3111, 3131, 3134, 3144, 3238, 3739, 3753
Zero-point energy: 167.2 kcal/mol
Entropy at 298.15 K (vibrations below 60 cm^-1 counted as 60): 473.9 J/(mol K)
Rotational constants (GHz): 1.719, 0.507, 0.478